Vibrations of C=CC[C@@H](CN)Cc1ccncc1, C11H16N2 (calculated, gas phase, harmonic):

Vibrational wavenumbers, cm⁻¹: 36, 41, 56, 78, 103, 147, 196, 239, 252, 268, 312, 350, 386, 410, 447, 521, 577, 594, 653, 678, 757, 803, 829, 844, 859, 886, 894, 935, 946, 953, 980, 999, 1003, 1009, 1024, 1043, 1070, 1091, 1096, 1118, 1157, 1196, 1209, 1237, 1247, 1261, 1275, 1282, 1322, 1334, 1348, 1371, 1387, 1394, 1429, 1446, 1458, 1486, 1497, 1512, 1531, 1609, 1649, 1662, 1692, 3004, 3017, 3022, 3040, 3069, 3085, 3101, 3135, 3142, 3166, 3168, 3184, 3192, 3232, 3502, 3586
Zero-point energy: 664.6 kJ/mol
Entropy at 298.15 K (vibrations below 60 cm^-1 counted as 60): 477.4 J/(mol K)
Rotational constants (GHz): 2.039, 0.379, 0.349